Conformers (calculated, isolated molecules, atoms numbered as in the SMILES, hydrogens last, ±0.1 kcal/mol)

**C(#CC1C[C@@H]2CCC[C@H]2C1)c1ccccn1**

conformer: shape, ΔE (kcal/mol)
1: differs in other angles, 0.00
2: differs in other angles, 0.14

**C(#C[C@H]1C[C@H]2CCC[C@H]2C1)c1ccccn1**

1: differs in other angles, 0.00
2: differs in other angles, 0.11

**C(#C[C@@H]1C[C@@H]2CCCC[C@@H]2[C@@H]2CSCO[C@H]21)c1ccccc1**

1: differs in other angles, 0.00
2: differs in other angles, 5.31
3: differs in other angles, 5.46

**C(#C[C@@H]1C[C@@H]2CCCC[C@@H]2O1)[C@@H]1C[C@@H]2CCC[C@H]2CN1**

1: C4 on C5 equatorial; O11 on C10 axial; C1 on C12 equatorial; C15 on C14 equatorial; C17 on C18 equatorial, 0.00
2: C4 on C5 axial; O11 on C10 equatorial; C1 on C12 equatorial; C15 on C14 equatorial; C17 on C18 equatorial, 0.83
3: C4 on C5 axial; O11 on C10 equatorial; C1 on C12 equatorial; C15 on C14 equatorial; C17 on C18 equatorial, 1.70
4: differs in other angles, 3.47
5: differs in other angles, 3.78

**C(#C[C@@H]1C[C@H]2CCCC[C@@H]2O1)[C@@H]1C[C@H]2CCC[C@@H]2CN1**

1: differs in other angles, 0.00
2: differs in other angles, 0.15
3: differs in other angles, 0.44
4: differs in other angles, 0.58
5: differs in other angles, 5.12

**C(#C[C@@H]1C[C@H]2CCCC[C@H]2O1)[C@@H]1C[C@@H]2CCC[C@H]2CN1**

1: C4 on C5 equatorial; O11 on C10 axial; C1 on C12 equatorial; C15 on C14 equatorial; C17 on C18 equatorial, 0.00
2: C4 on C5 axial; O11 on C10 equatorial; C1 on C12 equatorial; C15 on C14 equatorial; C17 on C18 equatorial, 1.71
3: differs in other angles, 2.80
4: differs in other angles, 4.03
5: differs in other angles, 4.12